Calculated tautomeric equilibria (isolated molecules, 298.15 K, from a machine-learned potential, ±0.03 eV)

tautomer A	tautomer B	ΔH (A to B) (eV)	ΔG (A to B) (eV)
c1ccc(Cc2nc(C3CC3)cs2)cc1	C(=C1NC(C2CC2)=CS1)c1ccccc1	0.790	0.779
c1ccc(Cc2nccs2)cc1	C1=CSC(=Cc2ccccc2)N1	0.761	0.759